Computed electron affinities of radicals (isolated molecules, 298.15 K, from a machine-learned potential, ±2 kJ/mol):

radical                         anion                            electron affinity (kJ/mol)
CN(C)C1COC[N]1                  CN(C)C1COC[N-]1                  124.5
C[C](C)C(=O)OO                  C[C-](C)C(=O)OO                  178.7
[CH2]C(=O)OC(C#CC)Cc1ccc(F)cc1  [CH2-]C(=O)OC(C#CC)Cc1ccc(F)cc1  201.2
Nc1nc2ccc(C[O])cc2[nH]1         Nc1nc2ccc(C[O-])cc2[nH]1         205.8
O=C(O)[CH]C=CC(O)[SiH3]         O=C(O)[CH-]C=CC(O)[SiH3]         209.7
[CH2]C(=O)c1cccc(C(=O)OC)n1     [CH2-]C(=O)c1cccc(C(=O)OC)n1     211.4
[NH]c1nc2ccc(CO)cc2[nH]1        [NH-]c1nc2ccc(CO)cc2[nH]1        229.3
CC(C[S])CCO                     CC(C[S-])CCO                     233.8
CC(C)C(=O)O[O]                  CC(C)C(=O)O[O-]                  235.6
O=C(NC[S])NCCc1ccccc1           O=C(NC[S-])NCCc1ccccc1           267.7
[CH2]S(=O)(=O)c1cc(C(C)C)no1    [CH2-]S(=O)(=O)c1cc(C(C)C)no1    268.0
NC1=Nc2ccc(CO)cc2[N]1           Nc1nc2ccc(CO)cc2[n-]1            271.3
O=C([N]CCc1ccccc1)NCS           O=C([N-]CCc1ccccc1)NCS           275.5
O=C([N]CS)NCCc1ccccc1           O=C([N-]CS)NCCc1ccccc1           277.7
[O]C(=O)CC=CC(O)[SiH3]          O=C([O-])CC=CC(O)[SiH3]          391.5